Geometry (calculated, isolated molecules, Å, at the energy minimum)

CSc1ccc(N)s1, C5H7NS2

Rotational constants (GHz): 3.683, 0.878, 0.783

15
C5H7NS2
C -2.90 0.57 0.97
S -1.71 1.82 0.44
C -0.32 0.82 0.10
C 0.79 0.63 0.88
C 1.76 -0.21 0.27
C 1.38 -0.65 -0.96
N 2.04 -1.55 -1.80
S -0.18 -0.05 -1.39
H -3.09 -0.14 0.17
H -2.54 0.04 1.85
H -3.82 1.09 1.21
H 0.90 1.09 1.85
H 2.71 -0.46 0.72
H 2.99 -1.70 -1.52
H 1.99 -1.31 -2.78

CSc1ccc([N+](=O)[O-])s1, C5H5NO2S2

Rotational constants (GHz): 2.799, 0.544, 0.485

15
C5H5NO2S2
C -2.35 0.10 -1.98
S -2.46 0.66 -0.26
C -0.84 0.28 0.28
C -0.47 -0.77 1.09
C 0.92 -0.77 1.37
C 1.54 0.28 0.75
N 2.95 0.56 0.80
O 3.66 -0.18 1.46
O 3.34 1.55 0.18
S 0.49 1.29 -0.14
H -1.60 0.67 -2.53
H -2.13 -0.96 -2.03
H -3.33 0.29 -2.42
H -1.17 -1.50 1.46
H 1.45 -1.50 1.97

Cc1ccc(C=O)s1, C6H6OS

Rotational constants (GHz): 4.380, 1.234, 0.969

14
C6H6OS
C -1.95 0.57 1.53
C -0.77 0.25 0.67
C 0.56 0.30 1.02
C 1.42 -0.07 -0.04
C 0.73 -0.41 -1.18
C 1.30 -0.84 -2.44
O 0.65 -1.14 -3.43
S -0.97 -0.27 -0.96
H -2.52 1.40 1.11
H -2.62 -0.28 1.62
H -1.61 0.85 2.52
H 0.89 0.61 2.00
H 2.49 -0.09 0.02
H 2.40 -0.88 -2.45